**Deprotonation enthalpies of C#CC(C)=O, calculated (gas phase, 298.15 K, from a machine-learned potential, ±1.7 kJ/mol)**

ion formed: atom; deprotonation enthalpy (kJ/mol)
C#CC([CH2-])=O: C; 1503.2
[C-]#CC(C)=O: C; 1512.8